Conformers of NC[C@H]1OCC[C@H]1C#C[C@H]1CC[C@H](CC(=O)c2ncccn2)O1, calculated (gas phase, atoms numbered as in the SMILES, hydrogens last, ±0.004 eV):

| conformer | shape | energy above the lowest (eV) |
| --- | --- | --- |
| 1 | H24-N1-C2-C3 -47°; N1-C2-C3-O4 54°; C12-C13-C14-C15 61°; C13-C14-C15-O16 -99°; C14-C15-C17-N18 -11° | 0.000 |
| 2 | H24-N1-C2-C3 49°; N1-C2-C3-O4 -57°; C12-C13-C14-C15 177°; C13-C14-C15-O16 -97°; C14-C15-C17-N18 -131° | 0.026 |
| 3 | H24-N1-C2-C3 -59°; N1-C2-C3-O4 160°; C12-C13-C14-C15 69°; C13-C14-C15-O16 0°; C14-C15-C17-N18 -171° | 0.079 |
| 4 | H24-N1-C2-C3 52°; N1-C2-C3-O4 -59°; C12-C13-C14-C15 68°; C13-C14-C15-O16 -94°; C14-C15-C17-N18 -8° | 0.142 |
| 5 | H24-N1-C2-C3 -163°; N1-C2-C3-O4 -179°; C12-C13-C14-C15 70°; C13-C14-C15-O16 2°; C14-C15-C17-N18 179° | 0.148 |